# Calculated conformers (gas phase, atoms numbered as in the SMILES, hydrogens last, machine-learned potential, ±0.1 kcal/mol)

## S[C@@]12CCC[C@H]1CC[C@@H](CN1CCCCCC1)C2

| conformer | shape | ΔE (kcal/mol) |
| --- | --- | --- |
| 1 | H19-S1-C2-C3 118°; C8-C9-C10-N11 170°; C9-C10-N11-C12 64°; S1 on C2 axial; C3 on C2 equatorial; C5 on C6 equatorial; C10 on C9 axial | 0.00 |
| 2 | H19-S1-C2-C3 70°; C8-C9-C10-N11 -70°; C9-C10-N11-C12 152°; S1 on C2 axial; C3 on C2 equatorial; C5 on C6 equatorial; C10 on C9 axial | 0.55 |
| 3 | H19-S1-C2-C3 -48°; C8-C9-C10-N11 -66°; C9-C10-N11-C12 -75° | 1.69 |
| 4 | H19-S1-C2-C3 64°; C8-C9-C10-N11 176°; C9-C10-N11-C12 -166° | 2.05 |
| 5 | H19-S1-C2-C3 -45°; C8-C9-C10-N11 171°; C9-C10-N11-C12 -165°; S1 on C2 axial; C3 on C2 equatorial; C5 on C6 equatorial; C10 on C9 axial | 2.98 |

## S[C@@]12CCC[C@H]1CC[C@H](CN1CCCCCC1)C2

| conformer | shape | ΔE (kcal/mol) |
| --- | --- | --- |
| 1 | H19-S1-C2-C3 -169°; C8-C9-C10-N11 -177°; C9-C10-N11-C12 169°; S1 on C2 axial; C3 on C2 equatorial; C5 on C6 equatorial; C10 on C9 equatorial | 0.00 |
| 2 | H19-S1-C2-C3 57°; C8-C9-C10-N11 57°; C9-C10-N11-C12 -168°; S1 on C2 axial; C3 on C2 equatorial; C5 on C6 equatorial; C10 on C9 equatorial | 0.29 |
| 3 | H19-S1-C2-C3 -33°; C8-C9-C10-N11 -176°; C9-C10-N11-C12 163°; S1 on C2 axial; C3 on C2 equatorial; C5 on C6 equatorial; C10 on C9 equatorial | 0.76 |
| 4 | H19-S1-C2-C3 61°; C8-C9-C10-N11 56°; C9-C10-N11-C12 64°; S1 on C2 axial; C3 on C2 equatorial; C5 on C6 equatorial; C10 on C9 equatorial | 1.44 |
| 5 | H19-S1-C2-C3 -169°; C8-C9-C10-N11 178°; C9-C10-N11-C12 84°; S1 on C2 axial; C3 on C2 equatorial; C5 on C6 equatorial; C10 on C9 equatorial | 1.88 |

## CC/C=C\N=[N+]=[N-]

| conformer | shape | ΔE (kcal/mol) |
| --- | --- | --- |
| 1 | C1-C2-C3-C4 117°; C3-C4-N5-N6 -180° | 0.00 |
| 2 | C1-C2-C3-C4 0°; C3-C4-N5-N6 -180° | 2.60 |

## N[C@@H](Br)CC[C@@H]1CO1

| conformer | shape | ΔE (kcal/mol) |
| --- | --- | --- |
| 1 | H9-N1-C2-Br3 60°; N1-C2-C4-C5 172°; C2-C4-C5-C6 -68°; C4-C5-C6-C7 144° | 0.00 |
| 2 | H9-N1-C2-Br3 58°; N1-C2-C4-C5 175°; C2-C4-C5-C6 -175°; C4-C5-C6-C7 142° | 0.12 |
| 3 | H9-N1-C2-Br3 63°; N1-C2-C4-C5 -39°; C2-C4-C5-C6 -57°; C4-C5-C6-C7 155°; hydrogen bond N1-H···O8 2.08 Å | 0.24 |
| 4 | H9-N1-C2-Br3 60°; N1-C2-C4-C5 64°; C2-C4-C5-C6 179°; C4-C5-C6-C7 142° | 0.34 |
| 5 | H9-N1-C2-Br3 58°; N1-C2-C4-C5 57°; C2-C4-C5-C6 58°; C4-C5-C6-C7 133° | 0.64 |

## C=CO[C@@H]([SiH3])/C=C/OC(C)=O

| conformer | shape | ΔE (kcal/mol) |
| --- | --- | --- |
| 1 | C1-C2-O3-C4 -1°; C2-O3-C4-Si5 163°; O3-C4-C6-C7 133°; C6-C7-O8-C9 174°; C7-O8-C9-C10 180° | 0.00 |
| 2 | C1-C2-O3-C4 4°; C2-O3-C4-Si5 159°; O3-C4-C6-C7 -11°; C6-C7-O8-C9 -177°; C7-O8-C9-C10 -179° | 0.22 |
| 3 | C1-C2-O3-C4 -174°; C2-O3-C4-Si5 169°; O3-C4-C6-C7 125°; C6-C7-O8-C9 177°; C7-O8-C9-C10 179° | 0.90 |
| 4 | C1-C2-O3-C4 -1°; C2-O3-C4-Si5 83°; O3-C4-C6-C7 127°; C6-C7-O8-C9 174°; C7-O8-C9-C10 178° | 0.96 |
| 5 | C1-C2-O3-C4 -1°; C2-O3-C4-Si5 83°; O3-C4-C6-C7 -9°; C6-C7-O8-C9 180°; C7-O8-C9-C10 180° | 1.09 |

## C=CO[C@@H]([SiH3])/C=C\OC(C)=O

| conformer | shape | ΔE (kcal/mol) |
| --- | --- | --- |
| 1 | C1-C2-O3-C4 0°; C2-O3-C4-Si5 84°; O3-C4-C6-C7 148°; C6-C7-O8-C9 -178°; C7-O8-C9-C10 -180° | 0.00 |
| 2 | C1-C2-O3-C4 179°; C2-O3-C4-Si5 171°; O3-C4-C6-C7 144°; C6-C7-O8-C9 -180°; C7-O8-C9-C10 180° | 0.28 |
| 3 | C1-C2-O3-C4 1°; C2-O3-C4-Si5 169°; O3-C4-C6-C7 -34°; C6-C7-O8-C9 178°; C7-O8-C9-C10 180° | 0.84 |
| 4 | C1-C2-O3-C4 -4°; C2-O3-C4-Si5 -64°; O3-C4-C6-C7 -177°; C6-C7-O8-C9 173°; C7-O8-C9-C10 -178° | 1.35 |
| 5 | C1-C2-O3-C4 -167°; C2-O3-C4-Si5 78°; O3-C4-C6-C7 152°; C6-C7-O8-C9 -179°; C7-O8-C9-C10 -179° | 1.59 |